## Heats of reaction, calculated (gas phase, 298.15 K, ±0.02 eV)

reaction	type	ΔH (eV)
C=C=CC + CS(C)(=O)=O = C=C=CCS(C)(=O)=O + C	reverse of the exchange of groups with methane	-0.142
CC=CCS(C)(=O)=O = C=C=CCS(C)(=O)=O + [H][H]	reverse of the hydrogenation of the C=C bond	1.819
C=CC(Br)CS(C)(=O)=O = C=C=CCS(C)(=O)=O + Br	reverse of the addition of hydrogen bromide to the C=C bond	1.093
CC(Cl)=CCS(C)(=O)=O = C=C=CCS(C)(=O)=O + Cl	reverse of the addition of hydrogen chloride to the C=C bond	1.285
CS(=O)CC=C1CC=CCC1 = C=C=CCS(C)=O + C=CC=C	reverse of the Diels-Alder reaction with 1,3-butadiene	2.257
C=C(Br)C(Br)CS(C)=O = C=C=CCS(C)=O + BrBr	reverse of the addition of bromine to the C=C bond	1.628
CS(=O)CC=C(Br)CBr = C=C=CCS(C)=O + BrBr	reverse of the addition of bromine to the C=C bond	1.701
C=CCCS(C)=O = C=C=CCS(C)=O + [H][H]	reverse of the hydrogenation of the C=C bond	1.676
CSCC=C(C)Cl = C=C=CCSC + Cl	reverse of the addition of hydrogen chloride to the C=C bond	1.265
C=CC(Cl)CSC = C=C=CCSC + Cl	reverse of the addition of hydrogen chloride to the C=C bond	1.046
C=CCCSC = C=C=CCSC + [H][H]	reverse of the hydrogenation of the C=C bond	1.645
C=C=C + CCSC = C=C=CCSC + C	reverse of the exchange of groups with methane	-0.213
CC(Cl)=CC[N+](=O)[O-] = C=C=CC[N+](=O)[O-] + Cl	reverse of the addition of hydrogen chloride to the C=C bond	1.234
C=C(O)CC[N+](=O)[O-] = C=C=CC[N+](=O)[O-] + O	reverse of the addition of water to the C=C bond	1.216
C=C1CC=CCC1C[N+](=O)[O-] = C=C=CC[N+](=O)[O-] + C=CC=C	reverse of the Diels-Alder reaction with 1,3-butadiene	2.313
C=C(Br)CC[N+](=O)[O-] = C=C=CC[N+](=O)[O-] + Br	reverse of the addition of hydrogen bromide to the C=C bond	1.240
C=C=CC + C[Si](C)(C)C = C=C=CC[Si](C)(C)C + C	reverse of the exchange of groups with methane	-0.060
C=C(Br)C(Br)C[Si](C)(C)C = C=C=CC[Si](C)(C)C + BrBr	reverse of the addition of bromine to the C=C bond	1.670
C[Si](C)(C)CC=C(Br)CBr = C=C=CC[Si](C)(C)C + BrBr	reverse of the addition of bromine to the C=C bond	1.782
CC(Br)=CC[Si](C)(C)C = C=C=CC[Si](C)(C)C + Br	reverse of the addition of hydrogen bromide to the C=C bond	1.362
C=C1CC=CCC1Cc1ccco1 = C=C=CCc1ccco1 + C=CC=C	reverse of the Diels-Alder reaction with 1,3-butadiene	2.271
ClCC=CCc1ccco1 = C=C=CCc1ccco1 + Cl	reverse of the addition of hydrogen chloride to the C=C bond	1.079
C=C=CCc1ccc([N+](=O)[O-])o1 + O = C=C=CCc1ccco1 + O[N+](=O)[O-]	reverse of the nitration of the aromatic ring with nitric acid	1.130
C=C(Br)CCc1ccco1 = C=C=CCc1ccco1 + Br	reverse of the addition of hydrogen bromide to the C=C bond	1.251